## Proton affinities, computed (gas phase, 298.15 K, ±2 kJ/mol)

### CC(C)(C)C1CCCC1S

{"ion_formed": "CC(C)(C)C1CCCC1[SH2+]", "atom": "S", "proton_affinity_kj_per_mol": 828}

### CC#CC=CC=NC(C)=O

{"ion_formed": "CC#CC=CC=[NH+]C(C)=O", "atom": "N", "proton_affinity_kj_per_mol": 939}
{"ion_formed": "CC#CC=CC=NC(C)=[OH+]", "atom": "O", "proton_affinity_kj_per_mol": 887}

### COP(=O)(OC)c1ccc(C=O)cc1

{"ion_formed": "COP(=[OH+])(OC)c1ccc(C=O)cc1", "atom": "O", "proton_affinity_kj_per_mol": 887}
{"ion_formed": "COP(=O)(OC)c1ccc(C=[OH+])cc1", "atom": "O", "proton_affinity_kj_per_mol": 830}
{"ion_formed": "COP(=O)([OH+]C)c1ccc(C=O)cc1", "atom": "O", "proton_affinity_kj_per_mol": 773}

### Cc1ccc(CN)nc1

{"ion_formed": "Cc1ccc(CN)[nH+]c1", "atom": "N", "proton_affinity_kj_per_mol": 990}
{"ion_formed": "Cc1ccc(C[NH3+])nc1", "atom": "N", "proton_affinity_kj_per_mol": 962}